Reaction thermochemistry, computed (isolated molecules, 298.15 K, machine-learned potential, ±0.6 kcal/mol)

reaction: type | heat of reaction (kcal/mol)
CC(=O)NCNS(=O)(=O)c1cccc(S)c1 + O[N+](=O)[O-] → CC(=O)NCNS(=O)(=O)c1ccc([N+](=O)[O-])c(S)c1 + O: nitration of the aromatic ring with nitric acid | -22.4
C=C(C)COP(=O)(O)O + Br → CC(CBr)COP(=O)(O)O: addition of hydrogen bromide to the C=C bond | -16.2
O=C(C=CCO)CBr + [H][H] → O=C(CBr)CCCO: hydrogenation of the C=C bond | -29.5
CC(=O)NC(C)OO + ClCl → CC(=O)NC(C)(Cl)OO + Cl: chlorination of a saturated carbon | -29.7